**Conformers of C=C(OCC)c1ccccc1C, computed (isolated molecules, atoms numbered as in the SMILES, hydrogens last, from a machine-learned potential, ±0.004 eV)**

conformer: shape | energy above the lowest (eV)
1: C1-C2-O3-C4 3°; C2-O3-C4-C5 178°; C1-C2-C6-C7 54° | 0.000
2: C1-C2-O3-C4 4°; C2-O3-C4-C5 79°; C1-C2-C6-C7 55° | 0.063
3: C1-C2-O3-C4 -137°; C2-O3-C4-C5 70°; C1-C2-C6-C7 56° | 0.107
4: C1-C2-O3-C4 139°; C2-O3-C4-C5 -176°; C1-C2-C6-C7 -57° | 0.110